**Computed conformers (gas phase, atoms numbered as in the SMILES, hydrogens last, from a machine-learned potential, ±0.1 kcal/mol)**

O=[N+]([O-])c1ccc(N2C[C@H]2CCl)cc1

conformer,shape,relative energy (kcal/mol)
1,O1-N2-C4-C5 -179°; C6-C7-N8-C9 132°; C9-C10-C11-Cl12 153°,0.00
2,O1-N2-C4-C5 0°; C6-C7-N8-C9 -55°; C9-C10-C11-Cl12 -88°,0.75
3,O1-N2-C4-C5 1°; C6-C7-N8-C9 132°; C9-C10-C11-Cl12 26°,2.16
4,O1-N2-C4-C5 178°; C6-C7-N8-C9 43°; C9-C10-C11-Cl12 164°,2.30
5,O1-N2-C4-C5 0°; C6-C7-N8-C9 44°; C9-C10-C11-Cl12 -88°,2.52

O=C(NCS(=O)(=O)[C@H]1C[C@H]1Br)Nc1nncc2c1CNCO2

conformer,shape,relative energy (kcal/mol)
1,O1-C2-N3-C4 -1°; C2-N3-C4-S5 92°; N3-C4-S5-O6 174°; C4-S5-C8-C9 -139°; O1-C2-N12-C13 177°; hydrogen bond N3-H···N14 1.88 Å,0.00
2,O1-C2-N3-C4 5°; C2-N3-C4-S5 95°; N3-C4-S5-O6 -174°; C4-S5-C8-C9 97°; O1-C2-N12-C13 -175°; hydrogen bond N3-H···N14 1.88 Å,1.01
3,O1-C2-N3-C4 -1°; C2-N3-C4-S5 -92°; N3-C4-S5-O6 -37°; C4-S5-C8-C9 94°; O1-C2-N12-C13 180°; hydrogen bond N3-H···N14 1.88 Å,1.76
4,O1-C2-N3-C4 18°; C2-N3-C4-S5 92°; N3-C4-S5-O6 45°; C4-S5-C8-C9 -139°; O1-C2-N12-C13 -13°,2.71
5,O1-C2-N3-C4 -2°; C2-N3-C4-S5 -98°; N3-C4-S5-O6 179°; C4-S5-C8-C9 -160°; O1-C2-N12-C13 -11°,3.53

O=C(NCS(=O)(=O)[C@H]1C[C@@H]1Br)Nc1nncc2c1CNCO2

conformer,shape,relative energy (kcal/mol)
1,O1-C2-N3-C4 -13°; C2-N3-C4-S5 -100°; N3-C4-S5-O6 -178°; C4-S5-C8-C9 86°; O1-C2-N12-C13 171°; hydrogen bond N3-H···N14 1.86 Å,0.00
2,O1-C2-N3-C4 -14°; C2-N3-C4-S5 -78°; N3-C4-S5-O6 -116°; C4-S5-C8-C9 -138°; O1-C2-N12-C13 171°; hydrogen bond N3-H···N14 1.87 Å,0.09
3,O1-C2-N3-C4 -16°; C2-N3-C4-S5 -99°; N3-C4-S5-O6 56°; C4-S5-C8-C9 -145°; O1-C2-N12-C13 166°; hydrogen bond N3-H···N14 1.86 Å,0.12
4,O1-C2-N3-C4 10°; C2-N3-C4-S5 98°; N3-C4-S5-O6 73°; C4-S5-C8-C9 -148°; O1-C2-N12-C13 -178°; hydrogen bond N3-H···N14 1.87 Å,1.76
5,O1-C2-N3-C4 -14°; C2-N3-C4-S5 -95°; N3-C4-S5-O6 180°; C4-S5-C8-C9 76°; O1-C2-N12-C13 14°,2.67

Cc1nncnc1C(=O)N/C=N/OC(N)=O

conformer,shape,relative energy (kcal/mol)
1,N6-C7-C8-O9 180°; C7-C8-N10-C11 180°; C8-N10-C11-N12 -179°; C11-N12-O13-C14 -178°; N12-O13-C14-N15 3°,0.00
2,N6-C7-C8-O9 180°; C7-C8-N10-C11 -180°; C8-N10-C11-N12 -180°; C11-N12-O13-C14 180°; N12-O13-C14-N15 -176°,1.39
3,N6-C7-C8-O9 -179°; C7-C8-N10-C11 180°; C8-N10-C11-N12 0°; C11-N12-O13-C14 179°; N12-O13-C14-N15 -2°,3.41

Cc1nncnc1C(=O)N/C=N\OC(N)=O

conformer,shape,relative energy (kcal/mol)
1,N6-C7-C8-O9 -180°; C7-C8-N10-C11 180°; C8-N10-C11-N12 -180°; C11-N12-O13-C14 -179°; N12-O13-C14-N15 2°,0.00
2,N6-C7-C8-O9 -179°; C7-C8-N10-C11 179°; C8-N10-C11-N12 180°; C11-N12-O13-C14 172°; N12-O13-C14-N15 177°,3.76
3,N6-C7-C8-O9 179°; C7-C8-N10-C11 -178°; C8-N10-C11-N12 178°; C11-N12-O13-C14 -98°; N12-O13-C14-N15 -166°,5.17

C#CCSSCC#CC

conformer,shape,relative energy (kcal/mol)
1,C2-C3-S4-S5 -179°; C3-S4-S5-C6 -91°; S4-S5-C6-C7 63°,0.00
2,C2-C3-S4-S5 62°; C3-S4-S5-C6 88°; S4-S5-C6-C7 -69°,0.28
3,C2-C3-S4-S5 -62°; C3-S4-S5-C6 -88°; S4-S5-C6-C7 68°,0.29
4,C2-C3-S4-S5 -69°; C3-S4-S5-C6 90°; S4-S5-C6-C7 61°,0.50
5,C2-C3-S4-S5 178°; C3-S4-S5-C6 -88°; S4-S5-C6-C7 179°,1.06